Enthalpies of isomers (calculated, gas phase, 298.15 K)

**C7H11Cl (±0.8 kJ/mol)**

isomer: enthalpy above the lowest of these (kJ/mol)
Cl/C=C\CC1CCC1: 0.0
Cl/C=C/CC1CCC1: 1.9

**C6H10O4 (±1.9 kJ/mol)**

CCC(=O)[C@H](O)CC(=O)O: 0.0
CC(=O)OC1(C)OCCO1: 48.0
COC(=O)CC(=O)[C@H](C)O: 51.5
CC(=O)O/C=C/[C@H](O)CO: 110.8
O=C(O)CC[C@H](O)[C@H]1CO1: 117.4
O=C(O)[C@H](CCO)[C@@H]1CO1: 137.6
CCO[C@]1(C=O)O[C@H]1OC: 270.4
CC(=O)OC/C=C/COO: 356.4

**C8H12O2S (±0.9 kJ/mol)**

C=C(CO/C=C\[C@H]1CO1)SC: 0.0
C=C(CO/C=C/[C@H]1CO1)SC: 2.2

**C8H7NO (±1.9 kJ/mol)**

Oc1ccc2c[nH]cc2c1: 0.0
N#Cc1ccccc1CO: 9.0
CC#Cc1cccnc1O: 99.8
C=Cc1ccc(CC#N)o1: 107.1
C#Cc1cnccc1CO: 168.1
C#Cc1ccc(CO)cn1: 176.9
N#CC#C[C@@H]1C[C@@H](C=O)C1: 265.7
C#C/C=N\C(=O)CCC#C: 364.3

**C11H16O (±0.9 kJ/mol)**

C=C[C@H](C=O)C[C@@H](C=C)C(=C)C: 0.0
C=C[C@H](C=O)C[C@H](C=C)C(=C)C: 0.4

**C4H8BNO3 (±0.8 kJ/mol)**

CC(=O)N/C=C\B(O)O: 0.0
CC(=O)N/C=C/B(O)O: 12.9

**C18H12FN5 (±1.4 kJ/mol)**

Fc1cnc(C/N=C/c2nccc3c2cnc2ccccc23)cn1: 0.0
Fc1cnc(C/N=C\c2nccc3c2cnc2ccccc23)cn1: 18.6

**C10H21OPSi (±2 kJ/mol)**

CP(C)[C@H]1CC[C@@H]([Si](C)(C)C)C1=O: 0.0
C=C(CO/C=C/P(C)C)[Si](C)(C)C: 165.6
C=C(CO/C=C/[Si](C)(C)C)P(C)C: 167.4
C=C[C@H](O/C=C/P(C)C)[Si](C)(C)C: 175.4